Computed effects of one substituent (gas phase, 298.15 K, from a machine-learned potential, ±0.03 eV):

**Bond dissociation enthalpy**

| substituent | molecule | product | bond dissociation enthalpy (eV) |
| --- | --- | --- | --- |
| 2-furyl | C=CC(NC(C)=O)OC(=O)Cc1ccco1 | C=CC(NC(C)=O)OC(=O)[CH]c1ccco1 + [H] | 3.454 |
| propynyl | C=CC(NC(C)=O)OC(=O)CC#CC | C=CC(NC(C)=O)OC(=O)[CH]C#CC + [H] | 3.664 |
| 4-methylphenyl | C=CC(NC(C)=O)OC(=O)Cc1ccc(C)cc1 | C=CC(NC(C)=O)OC(=O)[CH]c1ccc(C)cc1 + [H] | 3.683 |
| carboxy | C=CC(NC(C)=O)OC(=O)CC(=O)O | C=CC(NC(C)=O)OC(=O)[CH]C(=O)O + [H] | 4.036 |
| trifluoromethoxy | C=CC(NC(C)=O)OC(=O)COC(F)(F)F | C=CC(NC(C)=O)OC(=O)[CH]OC(F)(F)F + [H] | 4.036 |
| H | C=CC(NC(C)=O)OC(C)=O | [CH2]C(=O)OC(C=C)NC(C)=O + [H] | 4.274 |

**Imine formation with methylamine with CN**

| substituent | molecule | product | reaction enthalpy (eV) |
| --- | --- | --- | --- |
| dihydroxyboryl | CC#CCC(=O)CB(O)O | CC#CCC(CB(O)O)=NC + O | -0.061 |
| dimethylamino | CC#CCC(=O)CN(C)C | CC#CCC(CN(C)C)=NC + O | -0.058 |
| hydroxymethyl | CC#CCC(=O)CCO | CC#CCC(CCO)=NC + O | -0.047 |
| H | CC#CCC(C)=O | CC#CCC(C)=NC + O | -0.018 |
| methoxymethyl | CC#CCC(=O)CCOC | CC#CCC(CCOC)=NC + O | -0.008 |
| amino | CC#CCC(=O)CN | CC#CCC(CN)=NC + O | -0.006 |
| cyclopropyl | CC#CCC(=O)CC1CC1 | CC#CCC(CC1CC1)=NC + O | 0.012 |

**Proton affinity**

| substituent | molecule | product | proton affinity (eV) |
| --- | --- | --- | --- |
| nitro | O=[N+]([O-])c1cnc(C(F)(F)F)cn1 | O=[N+]([O-])c1c[nH+]c(C(F)(F)F)cn1 | 8.128 |
| cyano | N#Cc1cnc(C(F)(F)F)cn1 | N#Cc1c[nH+]c(C(F)(F)F)cn1 | 8.158 |
| fluoro | Fc1cnc(C(F)(F)F)cn1 | Fc1c[nH+]c(C(F)(F)F)cn1 | 8.374 |
| methylsulfonyl | CS(=O)(=O)c1cnc(C(F)(F)F)cn1 | CS(=O)(=O)c1c[nH+]c(C(F)(F)F)cn1 | 8.408 |
| carboxy | O=C(O)c1cnc(C(F)(F)F)cn1 | O=C(O)c1c[nH+]c(C(F)(F)F)cn1 | 8.477 |
| bromo | FC(F)(F)c1cnc(Br)cn1 | FC(F)(F)c1cnc(Br)c[nH+]1 | 8.502 |
| formyl | O=Cc1cnc(C(F)(F)F)cn1 | O=Cc1c[nH+]c(C(F)(F)F)cn1 | 8.514 |
| carbamoyl | NC(=O)c1cnc(C(F)(F)F)cn1 | NC(=O)c1c[nH+]c(C(F)(F)F)cn1 | 8.687 |
| methoxycarbonyl | COC(=O)c1cnc(C(F)(F)F)cn1 | COC(=O)c1c[nH+]c(C(F)(F)F)cn1 | 8.707 |
| hydroxy | Oc1cnc(C(F)(F)F)cn1 | Oc1c[nH+]c(C(F)(F)F)cn1 | 8.714 |
| mercapto | FC(F)(F)c1cnc(S)cn1 | FC(F)(F)c1cnc(S)c[nH+]1 | 8.723 |
| ethyl | CCc1cnc(C(F)(F)F)cn1 | CCc1c[nH+]c(C(F)(F)F)cn1 | 8.875 |
| hydroxymethyl | OCc1cnc(C(F)(F)F)cn1 | OCc1c[nH+]c(C(F)(F)F)cn1 | 8.894 |
| isopropyl | CC(C)c1cnc(C(F)(F)F)cn1 | CC(C)c1c[nH+]c(C(F)(F)F)cn1 | 8.912 |
| cyclopropyl | FC(F)(F)c1cnc(C2CC2)cn1 | FC(F)(F)c1cnc(C2CC2)c[nH+]1 | 8.945 |
| tert-butyl | CC(C)(C)c1cnc(C(F)(F)F)cn1 | CC(C)(C)c1c[nH+]c(C(F)(F)F)cn1 | 8.971 |
| phenyl | FC(F)(F)c1cnc(-c2ccccc2)cn1 | FC(F)(F)c1cnc(-c2ccccc2)c[nH+]1 | 8.971 |
| benzyl | FC(F)(F)c1cnc(Cc2ccccc2)cn1 | FC(F)(F)c1cnc(Cc2ccccc2)c[nH+]1 | 9.005 |
| aminomethyl | NCc1cnc(C(F)(F)F)cn1 | NCc1c[nH+]c(C(F)(F)F)cn1 | 9.018 |
| dimethylamino | CN(C)c1cnc(C(F)(F)F)cn1 | CN(C)c1c[nH+]c(C(F)(F)F)cn1 | 9.273 |